Bonds broken and formed, computed (gas phase, 298.15 K, bond dissociation enthalpies in kcal/mol, from a machine-learned potential, ±0.5 kcal/mol):

C=CCNCC#N + ClCl -> C=CC(Cl)NCC#N + Cl; broken C-H in C=CCNCC#N 80.4, Cl-Cl in ClCl 57.8; formed C-Cl in C=CC(Cl)NCC#N 67.7, H-Cl in Cl 103.0; ΔH 138.2 - 170.7 = -32.5 kcal/mol

C=CCNCC(=O)OC + N -> C=CCNN + COC(C)=O; broken N-C in C=CCNCC(=O)OC 79.6, N-H in N 107.2; formed N-N in C=CCNN 64.7, C-H in COC(C)=O 98.5; ΔH 186.8 - 163.2 = 23.6 kcal/mol

C=CCNCC(C)(C)C + CCl -> C=CCNCC + CC(C)(C)Cl; broken C-C in C=CCNCC(C)(C)C 79.5, C-Cl in CCl 83.6; formed C-C in C=CCNCC 82.5, C-Cl in CC(C)(C)Cl 85.4; ΔH 163.1 - 167.9 = -4.8 kcal/mol

C=CCNCC(F)(F)F + S -> C=CCS + NCC(F)(F)F; broken C-N in C=CCNCC(F)(F)F 69.7, S-H in S 90.9; formed C-S in C=CCS 60.4, N-H in NCC(F)(F)F 103.3; ΔH 160.6 - 163.7 = -3.1 kcal/mol